**Isomers, computed (isolated molecules, 298.15 K)**

C11H13NO2 (±1 kJ/mol)

isomer	ΔH relative to the lowest isomer listed (kJ/mol)
COC(=O)/C(C)=C/c1ccc(N)cc1	0.0
COC(=O)/C(C)=C\c1ccc(N)cc1	13.0

C16H20O3S3 (±1.3 kJ/mol)

isomer	ΔH relative to the lowest isomer listed (kJ/mol)
CS[C@@H](C=O)COc1cc(S)cc(CC[C@H]2S[C@@H]2C(C)=O)c1	0.0
CS[C@@H](C=O)COc1cc(S)cc(CC[C@@H]2S[C@@H]2C(C)=O)c1	27.5
CS[C@@H](C=O)COc1cc(S)cc(CC[C@H]2S[C@H]2C(C)=O)c1	23.4
CS[C@@H](C=O)COc1cc(S)cc(CC[C@@H]2S[C@H]2C(C)=O)c1	6.0

C9H14F3NO2 (±3 kJ/mol)

isomer	ΔH relative to the lowest isomer listed (kJ/mol)
CN(COC(F)(F)F)C(=O)CC1CCC1	148.7
CC(=O)N[C@H]1CC[C@@H](OC(F)(F)F)CC1	0.0
C=C[C@@H](OC/C=C\OC(F)(F)F)N(C)C	303.0